A molecule relaxed and distorted: computed positions (Å); atoms in the order of the SMILES, hydrogens last

# CC(=O)C[C@@H](C#N)CCN

0.263 eV higher:
atom x y z
C1 0.636 2.787 0.248
C2 0.923 1.313 0.169
O3 1.681 0.849 -0.655
C4 0.244 0.448 1.210
C5 0.193 -1.040 0.850
C6 0.137 -1.832 2.083
N7 0.065 -2.438 3.066
C8 -1.007 -1.411 -0.034
C9 -0.983 -0.775 -1.415
N10 0.168 -1.273 -2.092
H11 0.750 3.143 1.272
H12 -0.402 2.964 -0.040
H13 1.297 3.332 -0.417
H14 -0.757 0.831 1.416
H15 0.817 0.595 2.130
H16 1.119 -1.305 0.336
H17 -1.024 -2.494 -0.157
H18 -1.921 -1.122 0.490
H19 -1.896 -1.072 -1.930
H20 -1.021 0.320 -1.327
H21 0.991 -0.753 -1.928
H22 0.005 -1.083 -3.175

Relaxed:
atom x y z
C1 0.636 2.787 0.248
C2 0.923 1.313 0.169
O3 1.681 0.849 -0.655
C4 0.244 0.448 1.210
C5 0.193 -1.040 0.850
C6 0.137 -1.832 2.083
N7 0.065 -2.438 3.066
C8 -1.007 -1.411 -0.034
C9 -0.983 -0.775 -1.415
N10 0.153 -1.256 -2.190
H11 0.750 3.143 1.272
H12 -0.402 2.964 -0.040
H13 1.297 3.332 -0.417
H14 -0.757 0.831 1.416
H15 0.817 0.595 2.130
H16 1.119 -1.305 0.336
H17 -1.024 -2.494 -0.157
H18 -1.921 -1.122 0.490
H19 -1.896 -1.072 -1.930
H20 -1.021 0.320 -1.327
H21 0.991 -0.753 -1.928
H22 0.005 -1.083 -3.175